Bonds broken and formed, calculated (gas phase, 298.15 K, bond dissociation enthalpies in kJ/mol, from a machine-learned potential, ±1.9 kJ/mol)

C#CC[SiH2]CSC + N (ammonia) → CSN + C#CC[SiH2]C: ΔH 40.4 kJ/mol
  broken: S-C in C#CC[SiH2]CSC 297.4, N-H in N (ammonia) 448.6
  formed: S-N in CSN 280.9, C-H in C#CC[SiH2]C 424.7